# Computed enthalpies of isomers (isolated molecules, 298.15 K)

## C5H8F2O (±0.016 eV)

isomer         relative enthalpy (eV)
OCC/C=C/C(F)F  0.000
CCO/C=C/C(F)F  0.119
FC/C=C/OCCF    0.644

## C10H7F2NO (±0.03 eV)

isomer                            relative enthalpy (eV)
OCc1ncc(F)c2ccc(F)cc12            0.000
FC(F)c1ccc(-c2ccncc2)o1           0.520
FC(F)c1cc(-c2ccccc2)on1           1.119
N#Cc1ccc([C@@H]2O[C@H]2C(F)F)cc1  1.136
FCc1cc(-c2ccc(F)cc2)no1           1.427

## C11H16N2O4S (±0.012 eV)

isomer                                              relative enthalpy (eV)
C[C@@H]1CC[C@@H](S(=O)(=O)[C@@H]2CCOc3c[nH]nc32)O1  0.000
C[C@@H]1CC[C@H](S(=O)(=O)[C@H]2CCOc3c[nH]nc32)O1    0.001
C[C@@H]1CC[C@H](S(=O)(=O)[C@@H]2CCOc3c[nH]nc32)O1   0.121
C[C@@H]1CC[C@@H](S(=O)(=O)[C@H]2CCOc3c[nH]nc32)O1   0.131